# Conformers, calculated (isolated molecules, atoms numbered as in the SMILES, hydrogens last, ±0.4 kJ/mol)

## O=C(Nc1nc(NO)ns1)[C@H]1CC[C@@H]([N+](=O)[O-])C[C@H]1C(F)(F)F

conformer	shape	relative energy (kJ/mol)
1	O1-C2-N3-C4 -3°; C2-N3-C4-N5 -177°; N5-C6-N7-O8 -48°; C6-N7-O8-H26 109°; O1-C2-C11-C12 -48°; C2 on C11 axial; N15 on C14 equatorial; C20 on C19 equatorial	0.0
2	O1-C2-N3-C4 -2°; C2-N3-C4-N5 -179°; N5-C6-N7-O8 -152°; C6-N7-O8-H26 -103°; O1-C2-C11-C12 -49°; C2 on C11 axial; N15 on C14 equatorial; C20 on C19 equatorial	0.3
3	O1-C2-N3-C4 -4°; C2-N3-C4-N5 -178°; N5-C6-N7-O8 48°; C6-N7-O8-H26 -111°; O1-C2-C11-C12 -48°; C2 on C11 axial; N15 on C14 equatorial; C20 on C19 equatorial	1.0
4	O1-C2-N3-C4 2°; C2-N3-C4-N5 178°; N5-C6-N7-O8 48°; C6-N7-O8-H26 -108°; O1-C2-C11-C12 116°; C2 on C11 axial; N15 on C14 equatorial; C20 on C19 equatorial	19.0
5	O1-C2-N3-C4 -3°; C2-N3-C4-N5 -179°; N5-C6-N7-O8 48°; C6-N7-O8-H26 -110°; O1-C2-C11-C12 -17°; C2 on C11 equatorial; N15 on C14 axial; C20 on C19 axial	21.3

## Fc1cncc2c1[C@H](F)CCC2

conformer	shape	relative energy (kJ/mol)
1	differs in other angles	0.0
2	differs in other angles	6.6
3	differs in other angles	24.7

## C=Cc1nc(S(N)(=O)=O)c(NC(C)=O)cc1CC(F)F

conformer	shape	relative energy (kJ/mol)
1	C1-C2-C3-N4 -14°; N4-C5-S6-N7 -57°; C5-S6-N7-H24 93°; C5-C10-N11-C12 -179°; C10-N11-C12-C13 176°; hydrogen bond N11-H···O9 1.87 Å	0.0
2	C1-C2-C3-N4 13°; N4-C5-S6-N7 56°; C5-S6-N7-H24 138°; C5-C10-N11-C12 -172°; C10-N11-C12-C13 -178°; hydrogen bond N11-H···O8 1.87 Å	2.5
3	C1-C2-C3-N4 -1°; N4-C5-S6-N7 -85°; C5-S6-N7-H24 -58°; C5-C10-N11-C12 -60°; C10-N11-C12-C13 167°; hydrogen bond N7-H···O14 1.99 Å	10.1
4	C1-C2-C3-N4 -136°; N4-C5-S6-N7 55°; C5-S6-N7-H24 -93°; C5-C10-N11-C12 178°; C10-N11-C12-C13 -177°; hydrogen bond N11-H···O9 1.87 Å	12.7

## COCC(=O)/C=C/[C@H](O)Cc1ccccc1

conformer	shape	relative energy (kJ/mol)
1	C1-O2-C3-C4 -72°; O2-C3-C4-O5 160°; C3-C4-C6-C7 169°; C6-C7-C8-O9 -131°; C7-C8-O9-H25 55°	0.0
2	C1-O2-C3-C4 178°; O2-C3-C4-O5 175°; C3-C4-C6-C7 -173°; C6-C7-C8-O9 -131°; C7-C8-O9-H25 -173°	5.0
3	C1-O2-C3-C4 73°; O2-C3-C4-O5 -157°; C3-C4-C6-C7 -176°; C6-C7-C8-O9 10°; C7-C8-O9-H25 58°	5.1
4	C1-O2-C3-C4 180°; O2-C3-C4-O5 130°; C3-C4-C6-C7 -8°; C6-C7-C8-O9 7°; C7-C8-O9-H25 58°	5.7
5	C1-O2-C3-C4 -75°; O2-C3-C4-O5 1°; C3-C4-C6-C7 -2°; C6-C7-C8-O9 1°; C7-C8-O9-H25 -177°	6.2

## COCC(=O)/C=C\[C@H](O)Cc1ccccc1

conformer	shape	relative energy (kJ/mol)
1	C1-O2-C3-C4 -73°; O2-C3-C4-O5 154°; C3-C4-C6-C7 169°; C6-C7-C8-O9 -155°; C7-C8-O9-H25 -175°	0.0
2	C1-O2-C3-C4 -180°; O2-C3-C4-O5 -171°; C3-C4-C6-C7 168°; C6-C7-C8-O9 -157°; C7-C8-O9-H25 -177°	0.6
3	C1-O2-C3-C4 72°; O2-C3-C4-O5 -156°; C3-C4-C6-C7 -155°; C6-C7-C8-O9 -126°; C7-C8-O9-H25 67°	4.0
4	C1-O2-C3-C4 179°; O2-C3-C4-O5 -174°; C3-C4-C6-C7 -162°; C6-C7-C8-O9 -74°; C7-C8-O9-H25 71°; hydrogen bond O9-H···O5 1.99 Å	5.4
5	C1-O2-C3-C4 172°; O2-C3-C4-O5 169°; C3-C4-C6-C7 -137°; C6-C7-C8-O9 -145°; C7-C8-O9-H25 67°	7.0

## C=CCCC(=O)C(=O)CN

conformer	shape	relative energy (kJ/mol)
1	C1-C2-C3-C4 -119°; C2-C3-C4-C5 -178°; C3-C4-C5-O6 -2°; C4-C5-C7-O8 -2°; C5-C7-C9-N10 178°	0.0
2	C1-C2-C3-C4 -112°; C2-C3-C4-C5 -68°; C3-C4-C5-O6 -7°; C4-C5-C7-O8 2°; C5-C7-C9-N10 179°	0.0
3	C1-C2-C3-C4 -119°; C2-C3-C4-C5 51°; C3-C4-C5-O6 -122°; C4-C5-C7-O8 21°; C5-C7-C9-N10 -178°	0.3
4	C1-C2-C3-C4 -3°; C2-C3-C4-C5 -72°; C3-C4-C5-O6 -25°; C4-C5-C7-O8 -1°; C5-C7-C9-N10 -178°	2.1
5	C1-C2-C3-C4 117°; C2-C3-C4-C5 178°; C3-C4-C5-O6 100°; C4-C5-C7-O8 -4°; C5-C7-C9-N10 -180°	2.7